Distorted molecules, calculated positions (Å) and forces (eV/Å, ±0.009). Atoms in the order of the SMILES, hydrogens last

N=C(CF)OCCC(=O)O

Energy above the relaxed shape: 1.011 eV

N1: at (-1.369, 1.669, -1.393); force (-2.371, 1.336, 0.952)
C2: at (-0.310, 1.053, -1.280); force (3.703, 3.521, -4.874)
C3: at (0.979, 1.339, -2.133); force (-1.855, 0.088, -1.742)
F4: at (0.768, 2.441, -3.020); force (0.118, -1.191, 1.037)
O5: at (-0.014, 0.037, -0.611); force (0.252, -3.201, 3.014)
C6: at (-1.006, -0.272, 0.325); force (-3.482, -2.096, -0.150)
C7: at (-0.635, -1.486, 1.112); force (1.718, 1.052, 2.605)
C8: at (0.581, -1.112, 2.088); force (-2.302, 1.863, -1.320)
O9: at (0.813, 0.038, 2.445); force (0.055, -2.001, -0.326)
O10: at (1.225, -2.196, 2.458); force (2.134, 0.528, 1.701)
H11: at (-1.272, 2.557, -1.886); force (0.123, -0.668, -0.281)
H12: at (1.198, 0.434, -2.754); force (-0.258, 0.791, 0.450)
H13: at (1.815, 1.560, -1.540); force (1.028, 0.392, 0.889)
H14: at (-1.968, -0.560, -0.240); force (1.332, 0.643, 0.622)
H15: at (-1.303, 0.540, 0.985); force (0.540, 0.315, -0.225)
H16: at (-1.441, -1.818, 1.799); force (0.276, 0.311, -0.581)
H17: at (-0.315, -2.316, 0.538); force (0.140, -0.762, -0.762)
H18: at (1.942, -1.838, 3.077); force (-1.151, -0.923, -1.011)

C=C[C@H](S/C=C/CF)c1ccc(N)cc1

Energy above the relaxed shape: 6.587 eV

C1: at (-0.404, -2.647, -3.163); force (-2.724, 0.905, 0.331)
C2: at (0.299, -1.891, -2.405); force (-1.508, 3.777, 2.465)
C3: at (-0.305, -0.743, -1.545); force (-2.217, -1.801, -1.315)
S4: at (0.025, 0.964, -2.461); force (-0.298, -2.161, 3.142)
C5: at (-0.477, 1.777, -0.950); force (-3.735, 7.425, -13.636)
C6: at (-0.931, 3.097, -1.235); force (-1.507, -1.426, -1.082)
C7: at (-1.411, 4.094, -0.179); force (6.459, 1.012, -1.133)
F8: at (-2.596, 4.557, -0.367); force (-3.633, 0.810, -0.599)
C9: at (0.105, -0.924, -0.116); force (0.655, 1.204, 2.722)
C10: at (-0.847, -1.147, 0.986); force (-1.608, -0.137, -9.118)
C11: at (-0.356, -1.359, 2.143); force (0.046, -2.005, 8.697)
C12: at (1.002, -1.292, 2.601); force (-0.154, 1.954, -5.591)
N13: at (1.356, -1.480, 3.843); force (5.529, 2.236, 5.961)
C14: at (2.018, -0.928, 1.619); force (-11.024, -2.147, -1.982)
C15: at (1.428, -0.729, 0.340); force (2.966, 0.609, -3.637)
H16: at (-0.057, -3.327, -3.773); force (2.452, -3.484, -2.740)
H17: at (-1.454, -2.593, -3.309); force (-0.924, 0.616, 0.522)
H18: at (1.305, -1.845, -2.259); force (2.869, -0.726, -0.212)
H19: at (-1.467, -0.926, -1.538); force (1.992, 0.757, -0.266)
H20: at (-0.247, 1.654, -0.097); force (3.247, -2.906, 11.122)
H21: at (-1.248, 3.432, -2.325); force (0.948, -0.935, 2.174)
H22: at (-0.639, 5.112, -0.282); force (-1.771, -2.809, 0.674)
H23: at (-1.293, 3.592, 0.758); force (-0.033, 0.204, 0.985)
H24: at (-1.895, -1.388, 0.543); force (1.522, 0.680, 1.742)
H25: at (-1.103, -1.657, 2.999); force (1.383, 0.595, -1.545)
H26: at (0.854, -1.141, 4.670); force (-0.797, -0.505, -1.055)
H27: at (2.387, -0.861, 4.075); force (-3.578, -2.727, -1.115)
H28: at (2.863, -0.699, 1.959); force (7.097, 1.731, 1.902)
H29: at (2.170, -0.402, -0.593); force (-1.655, -0.742, 2.586)

C=C(CCO)CO/C=C/[SiH3]

Energy above the relaxed shape: 1.294 eV

C1: at (-0.650, -0.303, -2.987); force (0.862, -0.451, -1.611)
C2: at (-0.692, 0.277, -1.827); force (-1.499, 2.508, 2.458)
C3: at (-1.008, 1.784, -1.689); force (3.343, -0.989, -2.145)
C4: at (-0.005, 2.557, -0.862); force (-4.572, 0.745, 4.508)
O5: at (1.248, 2.367, -1.145); force (5.077, -0.363, -2.045)
C6: at (-0.656, -0.472, -0.520); force (0.635, -1.121, 0.268)
O7: at (0.646, -0.231, 0.008); force (1.104, 0.398, 0.944)
C8: at (0.987, -0.798, 1.213); force (-3.522, -0.704, -1.481)
C9: at (0.224, -1.609, 1.946); force (-2.049, -1.233, 0.635)
Si10: at (0.794, -2.317, 3.608); force (-0.230, -0.915, -1.979)
H11: at (-0.658, 0.267, -3.914); force (-0.116, -0.224, 0.240)
H12: at (-0.382, -1.331, -3.007); force (-0.168, -0.890, -0.399)
H13: at (-0.982, 2.246, -2.675); force (0.017, -0.243, -0.351)
H14: at (-1.968, 1.851, -1.389); force (-3.119, 0.543, 1.556)
H15: at (-0.119, 2.234, 0.245); force (-0.549, 0.532, -1.180)
H16: at (-0.302, 3.673, -0.839); force (0.751, -1.576, -0.383)
H17: at (1.594, 1.483, -0.919); force (-0.871, 0.621, -0.036)
H18: at (-1.405, -0.219, 0.272); force (0.309, 0.165, -0.946)
H19: at (-0.672, -1.563, -0.677); force (-0.525, 0.229, -0.160)
H20: at (1.891, -0.505, 1.548); force (2.993, 0.996, 0.639)
H21: at (-0.846, -1.888, 1.636); force (1.770, 0.504, 0.184)
H22: at (0.781, -3.859, 3.603); force (0.135, 1.061, -0.010)
H23: at (2.098, -1.737, 3.736); force (0.906, 0.072, 0.390)
H24: at (-0.064, -1.882, 4.650); force (-0.682, 0.335, 0.904)

N#Cc1ccc(/C=C/C=C/C=C\C(F)F)cc1

Energy above the relaxed shape: 0.692 eV

N1: at (4.278, -2.438, -5.580); force (0.011, -0.001, -0.003)
C2: at (3.536, -2.227, -4.716); force (-0.025, 0.000, 0.019)
C3: at (2.613, -1.964, -3.650); force (0.046, 0.020, -0.027)
C4: at (2.740, -0.799, -2.887); force (0.003, 0.013, -0.001)
C5: at (1.847, -0.544, -1.862); force (0.031, 0.035, 0.001)
C6: at (0.807, -1.437, -1.575); force (-0.043, -0.010, 0.034)
C7: at (-0.172, -1.205, -0.515); force (0.021, -0.002, -0.026)
C8: at (-0.279, -0.099, 0.247); force (-0.009, -0.022, 0.011)
C9: at (-1.288, 0.052, 1.265); force (-0.020, -0.017, -0.008)
C10: at (-1.420, 1.155, 2.030); force (0.024, 0.021, 0.023)
C11: at (-2.454, 1.276, 3.036); force (-0.097, -0.029, 0.080)
C12: at (-2.674, 2.318, 3.852); force (0.293, -0.746, 0.020)
C13: at (-1.869, 3.566, 3.881); force (4.635, -6.269, 0.960)
F14: at (-1.373, 3.764, 5.134); force (0.619, -0.303, 0.889)
F15: at (-2.570, 4.509, 3.643); force (-5.898, 7.877, -2.000)
C16: at (0.701, -2.601, -2.344); force (-0.054, -0.031, 0.030)
C17: at (1.589, -2.868, -3.373); force (-0.002, -0.056, -0.040)
H18: at (3.539, -0.105, -3.103); force (-0.001, -0.008, 0.001)
H19: at (1.967, 0.358, -1.279); force (-0.008, -0.013, -0.011)
H20: at (-0.882, -2.008, -0.351); force (0.000, 0.001, -0.001)
H21: at (0.403, 0.732, 0.108); force (0.007, 0.014, -0.002)
H22: at (-1.976, -0.775, 1.410); force (0.013, 0.010, -0.006)
H23: at (-0.730, 1.976, 1.878); force (-0.004, -0.014, 0.006)
H24: at (-3.118, 0.423, 3.125); force (-0.020, -0.002, -0.043)
H25: at (-3.488, 2.294, 4.563); force (-0.030, 0.008, 0.017)
H26: at (-1.033, 3.592, 3.187); force (0.480, -0.525, 0.067)
H27: at (-0.094, -3.304, -2.130); force (0.025, 0.026, -0.008)
H28: at (1.495, -3.769, -3.962); force (0.004, 0.026, 0.018)